## Electron affinities of radicals, calculated (isolated molecules, 298.15 K, from a machine-learned potential, ±1.8 kJ/mol)

radical           anion              electron affinity (kJ/mol)
CC([O])=CB(O)O    CC([O-])=CB(O)O    248
CC(O)=CB([O])O    CC(O)=CB([O-])O    318
CC([O])=CBr       CC([O-])=CBr       202
CC(O)=CC([NH])=O  CC(O)=CC([NH-])=O  307